## Bond lengths and angles (calculated, isolated molecules, atoms numbered as in the SMILES, hydrogens last)

### CSc1cc(N)cc(O[C@](C)(/C=N/O)S(N)(=O)=O)c1N(C)CN

bond,length (Å)
C1-S2,1.807
S2-C3,1.776
C3:C4,1.394
C4:C5,1.392
C5-N6,1.394
C5:C7,1.393
C7:C8,1.387
C8-O9,1.382
O9-C10,1.428
C10-C11,1.511
C10-C12,1.503
C12=N13,1.273
N13-O14,1.396
C10-S15,1.834
S15-N16,1.612
S15=O17,1.430
S15=O18,1.428
C8:C19,1.406
C19-N20,1.422
N20-C21,1.460
N20-C22,1.454
C22-N23,1.460
C19:C3,1.405

angle,value (degrees)
C1-S2-C3,100.0
S2-C3-C4,117.0
S2-C3-C19,121.6
C4-C3-C19,121.3
C3-C4-C5,121.0
C4-C5-N6,121.0
C4-C5-C7,118.5
N6-C5-C7,120.3
C5-C7-C8,120.3
C7-C8-O9,119.2
C7-C8-C19,122.2
O9-C8-C19,118.3
C8-O9-C10,121.6
O9-C10-C11,105.9

### CSc1cc(N)cc(O[C@](C)(/C=N\O)S(N)(=O)=O)c1N(C)CN

bond,length (Å)
C1-S2,1.799
S2-C3,1.757
C3:C4,1.391
C4:C5,1.395
C5-N6,1.397
C5:C7,1.393
C7:C8,1.391
C8-O9,1.376
O9-C10,1.409
C10-C11,1.522
C10-C12,1.514
C12=N13,1.277
N13-O14,1.397
C10-S15,1.834
S15-N16,1.624
S15=O17,1.426
S15=O18,1.424
C8:C19,1.395
C19-N20,1.420
N20-C21,1.458
N20-C22,1.462
C22-N23,1.445
C19:C3,1.403

angle,value (degrees)
C1-S2-C3,101.4
S2-C3-C4,124.4
S2-C3-C19,114.6
C4-C3-C19,121.0
C3-C4-C5,119.9
C4-C5-N6,120.0
C4-C5-C7,120.0
N6-C5-C7,119.9
C5-C7-C8,119.3
C7-C8-O9,122.8
C7-C8-C19,121.9
O9-C8-C19,115.3
C8-O9-C10,120.3
O9-C10-C11,113.0

### CSc1cc(N)ccc1CNc1ccccc1C(N)=O

bond,length (Å)
C1-S2,1.794
S2-C3,1.763
C3:C4,1.392
C4:C5,1.396
C5-N6,1.399
C5:C7,1.392
C7:C8,1.389
C8:C9,1.388
C9-C10,1.515
C10-N11,1.437
N11-C12,1.360
C12:C13,1.411
C13:C14,1.381
C14:C15,1.395
C15:C16,1.383
C16:C17,1.400
C17-C18,1.481
C18-N19,1.367
C18=O20,1.228
C9:C3,1.406
C17:C12,1.420

angle,value (degrees)
C1-S2-C3,102.9
S2-C3-C4,122.9
S2-C3-C9,116.8
C4-C3-C9,120.4
C3-C4-C5,120.6
C4-C5-N6,120.0
C4-C5-C7,119.1
N6-C5-C7,120.8
C5-C7-C8,119.9
C7-C8-C9,121.8
C8-C9-C10,121.8
C8-C9-C3,118.1
C10-C9-C3,120.1
C9-C10-N11,115.1

### CSc1cc(NO)c2n[nH]c(S(C)(=O)=O)c2c1

bond,length (Å)
C1-S2,1.793
S2-C3,1.754
C3:C4,1.434
C4:C5,1.366
C5-N6,1.397
N6-O7,1.416
C5:C8,1.423
C8:N9,1.347
N9:N10,1.328
N10:C11,1.356
C11-S12,1.734
S12-C13,1.765
S12=O14,1.429
S12=O15,1.435
C11:C16,1.394
C16:C17,1.416
C17:C3,1.373
C16:C8,1.418

angle,value (degrees)
C1-S2-C3,102.4
S2-C3-C4,113.6
S2-C3-C17,124.2
C4-C3-C17,122.2
C3-C4-C5,121.6
C4-C5-N6,124.9
C4-C5-C8,117.4
N6-C5-C8,117.6
C5-N6-O7,112.1
C5-C8-N9,126.9
C5-C8-C16,120.5
N9-C8-C16,112.6
C8-N9-N10,103.7
N9-N10-C11,114.1